**Tautomers (calculated, gas phase, 298.15 K, ±0.02 eV)**

tautomer A	tautomer B	ΔH (A to B) (eV)	ΔG (A to B) (eV)
CC=C1CC=CC(=O)C1C(N)=O	CCc1cccc(O)c1C(N)=O	-1.016	-0.954
CCc1cccc(O)c1C(=N)O	CCc1cccc(O)c1C(N)=O	-0.582	-0.594
CC=C1CC=CC(O)=C1C(=N)O	CCc1cccc(O)c1C(N)=O	-1.489	-1.507
CC=C1C=CC=C(O)C1C(=N)O	CCc1cccc(O)c1C(N)=O	-1.735	-1.722
C=C(O)Oc1c(CC)cccc1OC	CCc1cccc(OC)c1OC(C)=O	-1.072	-1.098
CN(C)C1=CC=CC(CO)C1=O	CN(C)c1cccc(CO)c1O	-0.782	-0.783
CN(C)C1=CC=CC(F)C1=O	CN(C)c1cccc(F)c1O	-0.902	-0.881
CN(C)C1=CC=CC(=O)C1F	CN(C)c1cccc(O)c1F	-0.786	-0.752
C=C(O)Oc1cccc(C=O)c1C(=O)OC	COC(=O)c1c(C=O)cccc1OC(C)=O	-0.966	-1.014
COC(=O)C1C(=N)C=CC=C1Cc1ccccc1	COC(=O)c1c(N)cccc1Cc1ccccc1	-1.270	-1.231
COC(O)=c1c(N)cccc1=Cc1ccccc1	COC(=O)c1c(N)cccc1Cc1ccccc1	-1.932	-1.921
COC(=O)C1=CC=CC(C(C)(C)C)C1=NC(C)=O	COC(=O)c1cccc(C(C)(C)C)c1NC(C)=O	-1.179	-1.156
COC(=O)c1cccc(C(C)(C)C)c1N=C(C)O	COC(=O)c1cccc(C(C)(C)C)c1NC(C)=O	-0.310	-0.314
COC(=O)C1=CC=CC(C(C)=O)C1=S	COC(=O)c1cccc(C(C)=O)c1S	-1.173	-1.141
C=C(O)C1=CCC=C(C(=O)OC)C1=S	COC(=O)c1cccc(C(C)=O)c1S	-1.522	-1.521
C=C(O)Oc1cccc(C(=O)OC)c1CN	COC(=O)c1cccc(OC(C)=O)c1CN	-0.981	-1.051
C=C(O)Oc1cccc(O)c1OC	COc1c(O)cccc1OC(C)=O	-1.072	-1.085
COC1C(=O)C=CC=C1OC(C)=O	COc1c(O)cccc1OC(C)=O	-0.911	-0.919
C=C(O)OC1=CC=CC(=O)C1OC	COc1c(O)cccc1OC(C)=O	-1.991	-2.017
COC1=C(S)CC=CC1=C1CC1	COc1c(S)cccc1C1CC1	-1.469	-1.439
COC1C(=S)C=CCC1=C1CC1	COc1c(S)cccc1C1CC1	-1.765	-1.739
COC1C(=S)C=CC=C1C1CC1	COc1c(S)cccc1C1CC1	-1.283	-1.275
COC1=C(C2CC2)CC=CC1=S	COc1c(S)cccc1C1CC1	-0.980	-0.973